**Computed conformers of C=C[C@@H]1N[C@H]1[N+](=O)[O-] (isolated molecules, atoms numbered as in the SMILES, hydrogens last, ±0.4 kJ/mol)**

conformer: shape, relative energy (kJ/mol)
1: C1-C2-C3-N4 -7°; N4-C5-N6-O7 20°, 0.0
2: C1-C2-C3-N4 107°; N4-C5-N6-O7 20°, 7.3
3: C1-C2-C3-N4 -13°; N4-C5-N6-O7 -145°, 13.4
4: C1-C2-C3-N4 99°; N4-C5-N6-O7 -145°, 16.6